Computed conformers (gas phase, atoms numbered as in the SMILES, hydrogens last, ±0.4 kJ/mol)

CNC(=O)c1c(C(=O)OC(C)(C)CCl)cccc1[C@@H](C)CC(C)C:

| conformer | shape | energy above the lowest (kJ/mol) |
| --- | --- | --- |
| 1 | C1-N2-C3-O4 15°; N2-C3-C5-C6 95°; C5-C6-C7-O8 -17°; C6-C7-O9-C10 177°; C7-O9-C10-C11 -58° | 0.0 |
| 2 | C1-N2-C3-O4 14°; N2-C3-C5-C6 97°; C5-C6-C7-O8 -25°; C6-C7-O9-C10 177°; C7-O9-C10-C11 -178° | 0.0 |
| 3 | C1-N2-C3-O4 5°; N2-C3-C5-C6 -67°; C5-C6-C7-O8 146°; C6-C7-O9-C10 179°; C7-O9-C10-C11 63° | 6.6 |
| 4 | C1-N2-C3-O4 17°; N2-C3-C5-C6 84°; C5-C6-C7-O8 4°; C6-C7-O9-C10 176°; C7-O9-C10-C11 69° | 8.1 |
| 5 | C1-N2-C3-O4 -16°; N2-C3-C5-C6 -94°; C5-C6-C7-O8 18°; C6-C7-O9-C10 -178°; C7-O9-C10-C11 178° | 10.0 |

CNC(=O)c1c(C(C)=O)cc(COC(C)C)c(N(N)CO)c1NN:

| conformer | shape | energy above the lowest (kJ/mol) |
| --- | --- | --- |
| 1 | C1-N2-C3-O4 -12°; N2-C3-C5-C6 138°; C5-C6-C7-C8 -46°; C10-C11-C12-O13 118°; C11-C12-O13-C14 -55°; hydrogen bond O21-H···O13 1.75 Å | 0.0 |
| 2 | C1-N2-C3-O4 -4°; N2-C3-C5-C6 -60°; C5-C6-C7-C8 -38°; C10-C11-C12-O13 101°; C11-C12-O13-C14 175°; hydrogen bond N19-H···O21 2.23 Å; hydrogen bond N24-H···O4 2.26 Å | 0.6 |
| 3 | C1-N2-C3-O4 -3°; N2-C3-C5-C6 -48°; C5-C6-C7-C8 -58°; C10-C11-C12-O13 101°; C11-C12-O13-C14 -73°; hydrogen bond N24-H···O4 2.17 Å | 14.1 |
| 4 | C1-N2-C3-O4 167°; N2-C3-C5-C6 -67°; C5-C6-C7-C8 -48°; C10-C11-C12-O13 122°; C11-C12-O13-C14 -55°; hydrogen bond O21-H···O13 1.77 Å | 19.2 |
| 5 | C1-N2-C3-O4 1°; N2-C3-C5-C6 -138°; C5-C6-C7-C8 45°; C10-C11-C12-O13 108°; C11-C12-O13-C14 169°; hydrogen bond N19-H···O13 2.05 Å | 28.2 |